Calculated geometry (gas phase, Å, at the energy minimum)

CC(C)(C)[C@H]1N[C@@H]1c1ccco1, C10H15NO

Rotational constants (GHz): 2.291, 0.478, 0.470

27
CC(C)(C)[C@H]1N[C@@H]1c1ccco1 C10H15NO
H -2.174 -1.592 2.354
C 2.537 1.165 -2.804
C -1.077 0.824 2.637
H 1.245 -1.829 -3.075
H 0.319 -1.688 -0.418
N 1.308 -0.348 0.951
H -1.970 0.690 3.248
C 2.332 0.082 -3.588
C 0.064 0.304 0.528
H 2.670 -0.044 -4.601
C -2.392 0.516 0.531
H -2.311 1.582 0.311
H 3.042 2.101 -2.951
H -2.470 -0.020 -0.416
H -3.315 0.358 1.089
H 2.086 0.285 0.799
H -0.439 -1.844 2.119
H -0.964 1.890 2.433
O 1.969 0.982 -1.578
H -1.565 -2.034 0.764
H 0.159 1.337 0.204
C 1.586 -0.849 -2.793
C -1.345 -1.452 1.660
C 0.717 -0.685 -0.362
H -0.212 0.491 3.210
C 1.391 -0.253 -1.589
C -1.190 0.030 1.336

CC(C)[C@H]1N[C@@H]1C(F)(F)F, C6H10F3N

Rotational constants (GHz): 2.596, 0.736, 0.662

20
CC(C)[C@H]1N[C@@H]1C(F)(F)F C6H10F3N
H -1.883 -0.642 -1.133
C -0.936 -0.957 -1.571
C -0.954 0.556 2.491
C 1.523 -0.451 -1.787
C 0.324 0.019 0.332
C -0.487 0.957 1.131
H 1.465 -0.431 -2.875
N 0.935 1.225 0.909
F -0.079 -0.249 3.109
H -0.734 -1.976 -1.236
H 1.460 0.981 1.742
H 0.570 -0.923 0.810
H -1.051 -0.979 -2.654
H -0.031 0.991 -1.497
H 2.329 0.210 -1.473
H 1.776 -1.470 -1.485
C 0.199 -0.025 -1.166
F -1.135 1.619 3.284
H -1.169 1.638 0.639
F -2.122 -0.092 2.430

CC(C)[C@H]1N[C@H]1C(F)F, C6H11F2N

Rotational constants (GHz): 2.730, 1.014, 0.823

20
CC(C)[C@H]1N[C@H]1C(F)F C6H11F2N
C 2.175 0.026 0.917
C 1.205 1.110 0.589
H -0.714 -1.924 -1.912
H -2.691 0.111 -0.658
H -0.206 2.137 1.664
C -0.678 -0.552 -0.238
H 0.742 -0.924 -1.838
H -0.561 1.604 -0.564
H -2.413 -0.315 1.035
F 2.821 -0.382 -0.210
H -0.790 -0.226 -2.371
C -0.335 -0.931 -1.673
N 0.043 1.173 1.486
F 3.128 0.507 1.759
H -0.204 -1.262 0.444
C -2.181 -0.589 0.007
C -0.152 0.825 0.074
H -2.583 -1.583 -0.185
H 1.713 -0.837 1.389
H 1.682 2.033 0.286

CC(C)[C@H]1N[C@@H]1C(F)F, C6H11F2N

Rotational constants (GHz): 3.448, 0.801, 0.767

20
CC(C)[C@H]1N[C@@H]1C(F)F C6H11F2N
H -1.155 -1.781 -1.735
H -2.893 0.888 0.276
N 1.347 -0.449 -1.047
C 0.317 -0.312 -0.009
C 1.393 0.692 -0.129
H -1.414 1.593 0.933
C -1.079 -0.017 -0.486
H -2.741 -1.097 -1.360
H -0.987 0.662 -1.337
H 2.037 -1.134 -0.757
H 2.224 1.408 1.745
H -1.861 -2.001 -0.129
C -1.749 -1.300 -0.959
C -1.883 0.661 0.615
F 3.621 1.229 0.346
C 2.471 0.762 0.903
H -1.964 0.011 1.488
H 1.175 1.650 -0.584
H 0.391 -0.990 0.835
F 2.749 -0.477 1.393

CC(C)[C@H]1N[C@H]1[C@H]1CO1, C7H13NO

Rotational constants (GHz): 2.868, 1.081, 1.002

22
CC(C)[C@H]1N[C@H]1[C@H]1CO1 C7H13NO
H -1.838 -1.214 2.066
H -1.001 -0.932 -1.612
C -2.414 0.681 0.162
H 3.919 0.776 0.567
H 3.069 1.490 -0.903
H 2.148 -0.996 0.716
C 1.970 -0.143 0.070
O 1.827 1.092 0.775
C -0.421 -0.313 -0.934
H -0.395 -1.896 1.311
H -2.254 1.618 -0.370
C 1.048 -0.373 -1.082
H -0.445 0.568 0.996
H -3.097 0.071 -0.432
C -1.099 -0.058 0.388
H -2.902 0.905 1.111
H 0.410 1.534 -0.979
C -1.334 -1.378 1.114
H -1.962 -2.038 0.512
H 1.461 -1.039 -1.830
N 0.302 0.764 -1.637
C 3.009 0.883 -0.008

CC(C)[C@H]1N[C@H]1CF, C6H12FN

Rotational constants (GHz): 2.921, 1.439, 1.082

20
CC(C)[C@H]1N[C@H]1CF C6H12FN
N -0.428 -1.341 1.291
H 0.323 2.016 -0.695
H 0.718 -1.153 -2.710
C -0.735 -0.316 0.283
C 0.845 0.631 2.133
H -0.891 1.415 -1.828
H -1.776 -0.238 -0.018
H -1.319 0.414 2.264
H 0.067 -2.217 -1.458
H 1.247 -0.283 -0.456
H 1.011 0.428 3.190
H -1.003 -1.115 -2.333
H 1.665 0.212 1.556
C 0.118 1.252 -1.444
C -0.468 0.078 1.684
H -1.273 -1.807 1.597
F 0.853 2.012 1.967
H 0.812 1.383 -2.273
C -0.007 -1.224 -1.900
C 0.240 -0.147 -0.851